**Calculated bond lengths and angles of N#CN[C@H]1CC[C@H](C(F)F)CC[C@H]1NO (isolated molecules, atoms numbered as in the SMILES, hydrogens last)**

| bond | length (Å) |
| --- | --- |
| N1#C2 | 1.163 |
| C2-N3 | 1.340 |
| N3-C4 | 1.473 |
| C4-C5 | 1.523 |
| C5-C6 | 1.530 |
| C6-C7 | 1.529 |
| C7-C8 | 1.511 |
| C8-F9 | 1.364 |
| C8-F10 | 1.360 |
| C7-C11 | 1.527 |
| C11-C12 | 1.526 |
| C12-C13 | 1.530 |
| C13-N14 | 1.464 |
| N14-O15 | 1.442 |
| C13-C4 | 1.548 |

| angle | value (degrees) |
| --- | --- |
| N1-C2-N3 | 177.7 |
| C2-N3-C4 | 118.3 |
| N3-C4-C5 | 108.6 |
| N3-C4-C13 | 113.3 |
| C5-C4-C13 | 114.6 |
| C4-C5-C6 | 115.1 |
| C5-C6-C7 | 112.9 |
| C6-C7-C8 | 110.8 |
| C6-C7-C11 | 115.1 |
| C8-C7-C11 | 108.7 |
| C7-C8-F9 | 110.6 |
| C7-C8-F10 | 110.8 |
| F9-C8-F10 | 106.6 |
| C7-C11-C12 | 115.2 |